## Reaction thermochemistry (calculated, gas phase, 298.15 K, ±3 kJ/mol)

| reaction | type | reaction enthalpy (kJ/mol) |
| --- | --- | --- |
| COC(=O)C1CC1C=CCN + hydrogen bromide (Br) = COC(=O)C1CC1C(Br)CCN | addition of hydrogen bromide to the C=C bond | -70 |
| COC(=O)C1CC1C=CCN + methane (C) = CC1CC1C=CCN + methyl formate (COC=O) | exchange of groups with methane | 50 |
| COC(=O)C1CC1C=CCN + hydrogen ([H][H]) = COC(=O)C1CC1CCCN | hydrogenation of the C=C bond | -119 |
| COC(=O)C1CC1C=CCN + water (O) = methanol (CO) + NCC=CC1CC1C(=O)O | hydrolysis of the C(=O)-O bond | 21 |
| COC(=O)C1CC1C=CCN + hydrogen bromide (Br) = COC(=O)C1CC1CC(Br)CN | addition of hydrogen bromide to the C=C bond | -79 |
| COC(=O)C1CC1C=CCN + water (O) = COC(=O)C1CC1C(O)CCN | addition of water to the C=C bond | -44 |
| COC(=O)C1CC1C=CCN + chlorine (ClCl) = COC(=O)C1(Cl)CC1C=CCN + hydrogen chloride (Cl) | chlorination of a saturated carbon | -101 |
| COC(=O)C1CC1C=CCN + hydrogen chloride (Cl) = COC(=O)C1CC1CC(Cl)CN | addition of hydrogen chloride to the C=C bond | -69 |